Calculated conformers (isolated molecules, atoms numbered as in the SMILES, hydrogens last, from a machine-learned potential, ±0.4 kJ/mol):

**CC(C)c1cnnc2c1[C@@](F)(SCNN)[C@H]2C#Cc1nnc(Cl)[nH]1**

{"conformer": "1", "shape": "C1-C2-C4-C5 -46°; C9-C10-S12-C13 -179°; C10-S12-C13-N14 -91°; S12-C13-N14-N15 -54°; C13-N14-N15-H36 -81°", "energy_above_the_lowest_kj_per_mol": 0.0}
{"conformer": "2", "shape": "C1-C2-C4-C5 99°; C9-C10-S12-C13 40°; C10-S12-C13-N14 -179°; S12-C13-N14-N15 -66°; C13-N14-N15-H36 82°", "energy_above_the_lowest_kj_per_mol": 15.7}
{"conformer": "3", "shape": "C1-C2-C4-C5 90°; C9-C10-S12-C13 174°; C10-S12-C13-N14 -155°; S12-C13-N14-N15 -172°; C13-N14-N15-H36 84°", "energy_above_the_lowest_kj_per_mol": 22.8}
{"conformer": "4", "shape": "C1-C2-C4-C5 -62°; C9-C10-S12-C13 -177°; C10-S12-C13-N14 -147°; S12-C13-N14-N15 71°; C13-N14-N15-H36 156°", "energy_above_the_lowest_kj_per_mol": 30.8}
{"conformer": "5", "shape": "C1-C2-C4-C5 48°; C9-C10-S12-C13 37°; C10-S12-C13-N14 166°; S12-C13-N14-N15 -61°; C13-N14-N15-H36 37°", "energy_above_the_lowest_kj_per_mol": 32.1}

**CC(C)c1cnnc2nn([C@@H](C)N[C@@H]3NCN[C@@H]3C(F)(F)F)cc12**

{"conformer": "1", "shape": "C1-C2-C4-C5 119°; N9-N10-C11-C12 147°; N10-C11-N13-C14 54°; C11-N13-C14-N15 -82°; N17-C18-C19-F20 171°", "energy_above_the_lowest_kj_per_mol": 0.0}
{"conformer": "2", "shape": "C1-C2-C4-C5 119°; N9-N10-C11-C12 -73°; N10-C11-N13-C14 72°; C11-N13-C14-N15 -61°; N17-C18-C19-F20 -177°", "energy_above_the_lowest_kj_per_mol": 0.6}
{"conformer": "3", "shape": "C1-C2-C4-C5 -16°; N9-N10-C11-C12 146°; N10-C11-N13-C14 55°; C11-N13-C14-N15 -81°; N17-C18-C19-F20 -70°", "energy_above_the_lowest_kj_per_mol": 1.3}
{"conformer": "4", "shape": "C1-C2-C4-C5 -116°; N9-N10-C11-C12 -49°; N10-C11-N13-C14 -69°; C11-N13-C14-N15 -103°; N17-C18-C19-F20 175°", "energy_above_the_lowest_kj_per_mol": 5.4}
{"conformer": "5", "shape": "C1-C2-C4-C5 118°; N9-N10-C11-C12 79°; N10-C11-N13-C14 96°; C11-N13-C14-N15 -62°; N17-C18-C19-F20 -67°", "energy_above_the_lowest_kj_per_mol": 7.8}

**CC(C)c1cnnnc1Cl**

{"conformer": "1", "shape": "C1-C2-C4-C5 100°", "energy_above_the_lowest_kj_per_mol": 0.0}
{"conformer": "2", "shape": "C1-C2-C4-C5 117°", "energy_above_the_lowest_kj_per_mol": 5.7}

**CC(C)c1cnsc1/C=C/NO**

{"conformer": "1", "shape": "C1-C2-C4-C5 65°; S7-C8-C9-C10 19°; C9-C10-N11-O12 -17°; C10-N11-O12-H24 121°", "energy_above_the_lowest_kj_per_mol": 0.0}
{"conformer": "2", "shape": "C1-C2-C4-C5 -119°; S7-C8-C9-C10 12°; C9-C10-N11-O12 18°; C10-N11-O12-H24 -122°", "energy_above_the_lowest_kj_per_mol": 4.2}
{"conformer": "3", "shape": "C1-C2-C4-C5 45°; S7-C8-C9-C10 144°; C9-C10-N11-O12 17°; C10-N11-O12-H24 -119°", "energy_above_the_lowest_kj_per_mol": 4.4}
{"conformer": "4", "shape": "C1-C2-C4-C5 54°; S7-C8-C9-C10 -18°; C9-C10-N11-O12 137°; C10-N11-O12-H24 126°", "energy_above_the_lowest_kj_per_mol": 5.4}
{"conformer": "5", "shape": "C1-C2-C4-C5 79°; S7-C8-C9-C10 -145°; C9-C10-N11-O12 -136°; C10-N11-O12-H24 -127°", "energy_above_the_lowest_kj_per_mol": 8.9}

**CC(C)c1cnsc1/C=C\NO**

{"conformer": "1", "shape": "C1-C2-C4-C5 56°; S7-C8-C9-C10 15°; C9-C10-N11-O12 156°; C10-N11-O12-H24 125°", "energy_above_the_lowest_kj_per_mol": 0.0}
{"conformer": "2", "shape": "C1-C2-C4-C5 59°; S7-C8-C9-C10 -124°; C9-C10-N11-O12 144°; C10-N11-O12-H24 126°", "energy_above_the_lowest_kj_per_mol": 3.3}
{"conformer": "3", "shape": "C1-C2-C4-C5 -64°; S7-C8-C9-C10 -123°; C9-C10-N11-O12 -135°; C10-N11-O12-H24 -125°", "energy_above_the_lowest_kj_per_mol": 5.3}
{"conformer": "4", "shape": "C1-C2-C4-C5 62°; S7-C8-C9-C10 59°; C9-C10-N11-O12 -144°; C10-N11-O12-H24 -126°", "energy_above_the_lowest_kj_per_mol": 8.1}
{"conformer": "5", "shape": "C1-C2-C4-C5 54°; S7-C8-C9-C10 -48°; C9-C10-N11-O12 143°; C10-N11-O12-H24 125°", "energy_above_the_lowest_kj_per_mol": 8.2}

**CC(C)c1coc(C#Cc2nccnn2)c1**

{"conformer": "1", "shape": "C1-C2-C4-C5 120°", "energy_above_the_lowest_kj_per_mol": 0.0}
{"conformer": "2", "shape": "C1-C2-C4-C5 -117°", "energy_above_the_lowest_kj_per_mol": 0.1}
{"conformer": "3", "shape": "C1-C2-C4-C5 62°", "energy_above_the_lowest_kj_per_mol": 5.5}